**Conformers (computed, gas phase, atoms numbered as in the SMILES, hydrogens last, from a machine-learned potential, ±0.1 kcal/mol)**

**CCO/C(=N/OP(C)C)[C@H]1C[C@@](C#N)(CC#CC#N)C1**

{"conformer": "1", "shape": "C1-C2-O3-C4 180°; C2-O3-C4-N5 1°; C4-N5-O6-P7 176°; N5-O6-P7-C8 -52°; O3-C4-C10-C11 -119°", "relative_energy_kcal_per_mol": 0.00}
{"conformer": "2", "shape": "C1-C2-O3-C4 177°; C2-O3-C4-N5 1°; C4-N5-O6-P7 179°; N5-O6-P7-C8 -174°; O3-C4-C10-C11 -7°", "relative_energy_kcal_per_mol": 1.73}
{"conformer": "3", "shape": "C1-C2-O3-C4 -180°; C2-O3-C4-N5 1°; C4-N5-O6-P7 -178°; N5-O6-P7-C8 51°; O3-C4-C10-C11 -117°", "relative_energy_kcal_per_mol": 1.98}
{"conformer": "4", "shape": "C1-C2-O3-C4 -180°; C2-O3-C4-N5 -1°; C4-N5-O6-P7 -180°; N5-O6-P7-C8 51°; O3-C4-C10-C11 9°", "relative_energy_kcal_per_mol": 2.08}
{"conformer": "5", "shape": "C1-C2-O3-C4 -180°; C2-O3-C4-N5 -1°; C4-N5-O6-P7 180°; N5-O6-P7-C8 -51°; O3-C4-C10-C11 -78°", "relative_energy_kcal_per_mol": 2.12}

**CCO/C(=N/OP(C)C)[C@H]1C[C@](C#N)(CC#CC#N)C1**

{"conformer": "1", "shape": "C1-C2-O3-C4 -180°; C2-O3-C4-N5 0°; C4-N5-O6-P7 -173°; N5-O6-P7-C8 -50°; O3-C4-C10-C11 -111°", "relative_energy_kcal_per_mol": 0.00}
{"conformer": "2", "shape": "C1-C2-O3-C4 -179°; C2-O3-C4-N5 0°; C4-N5-O6-P7 174°; N5-O6-P7-C8 51°; O3-C4-C10-C11 12°", "relative_energy_kcal_per_mol": 0.04}
{"conformer": "3", "shape": "C1-C2-O3-C4 -179°; C2-O3-C4-N5 -1°; C4-N5-O6-P7 179°; N5-O6-P7-C8 -84°; O3-C4-C10-C11 10°", "relative_energy_kcal_per_mol": 1.14}
{"conformer": "4", "shape": "C1-C2-O3-C4 -179°; C2-O3-C4-N5 0°; C4-N5-O6-P7 179°; N5-O6-P7-C8 175°; O3-C4-C10-C11 6°", "relative_energy_kcal_per_mol": 1.28}
{"conformer": "5", "shape": "C1-C2-O3-C4 -180°; C2-O3-C4-N5 0°; C4-N5-O6-P7 -178°; N5-O6-P7-C8 87°; O3-C4-C10-C11 128°", "relative_energy_kcal_per_mol": 1.33}

**C(#CC1CCCC1)c1ccc(/C=N/[C@@]23CCCC[C@@H]2CC3)cc1**

{"conformer": "1", "shape": "C10-C11-C12-N13 0°; C12-N13-C14-C15 111°; N13 on C14 axial; C21 on C14 axial; C20 on C19 axial", "relative_energy_kcal_per_mol": 0.00}
{"conformer": "2", "shape": "C10-C11-C12-N13 -1°; C12-N13-C14-C15 -110°", "relative_energy_kcal_per_mol": 0.21}
{"conformer": "3", "shape": "C10-C11-C12-N13 -1°; C12-N13-C14-C15 -108°", "relative_energy_kcal_per_mol": 0.32}
{"conformer": "4", "shape": "C10-C11-C12-N13 -179°; C12-N13-C14-C15 -109°", "relative_energy_kcal_per_mol": 0.43}
{"conformer": "5", "shape": "C10-C11-C12-N13 -180°; C12-N13-C14-C15 86°", "relative_energy_kcal_per_mol": 3.15}

**C(#CC1CCCC1)c1ccc(/C=N/[C@@]23CCCC[C@H]2CC3)cc1**

{"conformer": "1", "shape": "C10-C11-C12-N13 178°; C12-N13-C14-C15 77°; N13 on C14 axial; C21 on C14 equatorial; C20 on C19 equatorial", "relative_energy_kcal_per_mol": 0.00}
{"conformer": "2", "shape": "C10-C11-C12-N13 1°; C12-N13-C14-C15 76°; N13 on C14 axial; C21 on C14 equatorial; C20 on C19 equatorial", "relative_energy_kcal_per_mol": 0.05}
{"conformer": "3", "shape": "C10-C11-C12-N13 -179°; C12-N13-C14-C15 77°; N13 on C14 axial; C21 on C14 equatorial; C20 on C19 equatorial", "relative_energy_kcal_per_mol": 0.08}
{"conformer": "4", "shape": "C10-C11-C12-N13 -2°; C12-N13-C14-C15 73°; N13 on C14 axial; C21 on C14 equatorial; C20 on C19 equatorial", "relative_energy_kcal_per_mol": 0.10}
{"conformer": "5", "shape": "C10-C11-C12-N13 -180°; C12-N13-C14-C15 45°; N13 on C14 axial; C21 on C14 equatorial; C20 on C19 equatorial", "relative_energy_kcal_per_mol": 0.22}

**C(#CC1CCCC1)c1ccc(/C=N\[C@@]23CCCC[C@H]2CC3)cc1**

{"conformer": "1", "shape": "C10-C11-C12-N13 -174°; C12-N13-C14-C15 72°; N13 on C14 axial; C21 on C14 equatorial; C20 on C19 equatorial", "relative_energy_kcal_per_mol": 0.00}
{"conformer": "2", "shape": "C10-C11-C12-N13 -173°; C12-N13-C14-C15 72°; N13 on C14 axial; C21 on C14 equatorial; C20 on C19 equatorial", "relative_energy_kcal_per_mol": 0.00}
{"conformer": "3", "shape": "C10-C11-C12-N13 -179°; C12-N13-C14-C15 75°; N13 on C14 axial; C21 on C14 equatorial; C20 on C19 equatorial", "relative_energy_kcal_per_mol": 0.43}
{"conformer": "4", "shape": "C10-C11-C12-N13 -173°; C12-N13-C14-C15 72°; N13 on C14 axial; C21 on C14 equatorial; C20 on C19 equatorial", "relative_energy_kcal_per_mol": 0.46}
{"conformer": "5", "shape": "C10-C11-C12-N13 -1°; C12-N13-C14-C15 77°; N13 on C14 axial; C21 on C14 equatorial; C20 on C19 equatorial", "relative_energy_kcal_per_mol": 0.47}

**Nc1ccc(C(=O)/C=C\[C@@H](O)C=O)cc1**

{"conformer": "1", "shape": "H16-N1-C2-C3 23°; C4-C5-C6-O7 -168°; C5-C6-C8-C9 -157°; C8-C9-C10-O11 153°; C9-C10-O11-H23 122°; hydrogen bond O11-H···O13 2.01 Å", "relative_energy_kcal_per_mol": 0.00}
{"conformer": "2", "shape": "H16-N1-C2-C3 -22°; C4-C5-C6-O7 -10°; C5-C6-C8-C9 158°; C8-C9-C10-O11 70°; C9-C10-O11-H23 -68°; hydrogen bond O11-H···O7 1.89 Å", "relative_energy_kcal_per_mol": 1.55}
{"conformer": "3", "shape": "H16-N1-C2-C3 -23°; C4-C5-C6-O7 -167°; C5-C6-C8-C9 -156°; C8-C9-C10-O11 -72°; C9-C10-O11-H23 64°; hydrogen bond O11-H···O7 1.90 Å", "relative_energy_kcal_per_mol": 2.48}